Interaction energies (calculated, isolated molecules, molecules kept rigid in the shapes that they have in contact, zero with the same shapes far apart, machine-learned potential, ±0.1 kcal/mol)

C=CCCC and c1ccccc1, C···C:

distance (Å): interaction energy (kcal/mol)
3.55: -1.3
3.75: -2.5
3.95: -2.8
4.15: -2.6
4.35: -2.3
4.65: -1.8
4.95: -1.3
5.45: -0.8
5.95: -0.5
6.95: -0.2
7.95: -0.1
9.95: 0.0

CC[C@@H](O)OC and c1ccsc1, C···S:

3.56: -2.4
3.76: -3.9
3.96: -4.3
4.16: -4.1
4.36: -3.6
4.66: -2.8
4.96: -2.1
5.46: -1.3
5.96: -0.8
6.96: -0.3
7.96: -0.2
9.96: 0.0